Proton affinities (computed, gas phase, 298.15 K, machine-learned potential, ±0.5 kcal/mol)

COC(=N)CC(C)C:

| ion formed | atom | proton affinity (kcal/mol) |
| --- | --- | --- |
| COC(=[NH2+])CC(C)C | N | 226.1 |
| C[OH+]C(=N)CC(C)C | O | 186.5 |

COC(=N)CC1CCC1:

| ion formed | atom | proton affinity (kcal/mol) |
| --- | --- | --- |
| COC(=[NH2+])CC1CCC1 | N | 228.5 |
| C[OH+]C(=N)CC1CCC1 | O | 186.1 |

COC(=N)CC1CO1:

| ion formed | atom | proton affinity (kcal/mol) |
| --- | --- | --- |
| COC(=[NH2+])CC1CO1 | N | 227.6 |
| C[OH+]C(=N)CC1CO1 | O | 197.9 |

COC(=N)CCC#N:

| ion formed | atom | proton affinity (kcal/mol) |
| --- | --- | --- |
| COC(=[NH2+])CCC#N | N | 220.0 |
| C[OH+]C(=N)CCC#N | O | 185.8 |

COC(=N)CCO:

| ion formed | atom | proton affinity (kcal/mol) |
| --- | --- | --- |
| COC(=[NH2+])CCO | N | 229.3 |
| C[OH+]C(=N)CCO | O | 198.1 |

COC(=N)CCc1ccccc1:

| ion formed | atom | proton affinity (kcal/mol) |
| --- | --- | --- |
| COC(=[NH2+])CCc1ccccc1 | N | 229.1 |
| C[OH+]C(=N)CCc1ccccc1 | O | 195.9 |

COC(=N)CF:

| ion formed | atom | proton affinity (kcal/mol) |
| --- | --- | --- |
| COC(=[NH2+])CF | N | 216.7 |
| C[OH+]C(=N)CF | O | 177.0 |

COC(=N)CN:

| ion formed | atom | proton affinity (kcal/mol) |
| --- | --- | --- |
| COC(=[NH2+])CN | N | 229.1 |
| COC(=N)C[NH3+] | N | 222.2 |